# Computed geometry (isolated molecules, Å, at the energy minimum)

## N#Cc1ccc2cc(C(N)=O)oc2c1, C10H6N2O2

Rotational constants (GHz): 2.270, 0.350, 0.303

20
N#Cc1ccc2cc(C(N)=O)oc2c1 C10H6N2O2
H 0.24 -2.54 -1.87
O 0.35 1.06 0.71
C -1.69 -1.97 -1.13
C 0.32 -0.78 -0.62
C 1.67 -0.32 -0.51
N -4.99 -1.37 -0.14
C -0.32 -1.84 -1.27
H 3.03 3.33 1.86
N 2.33 2.68 1.54
C -3.84 -1.23 -0.23
O 3.87 1.46 0.39
H -2.21 -2.78 -1.62
H 2.57 -0.72 -0.95
H 1.37 2.82 1.79
C -1.81 0.00 0.31
C 1.63 0.78 0.28
C -2.42 -1.06 -0.35
C 2.72 1.67 0.74
H -2.38 0.70 0.91
C -0.44 0.10 0.15

## N#CCOC(=O)[C@H](O)C1CC1, C7H9NO3

Rotational constants (GHz): 2.805, 0.574, 0.530

20
N#CCOC(=O)[C@H](O)C1CC1 C7H9NO3
C 0.93 -1.08 0.47
O -1.05 0.06 -1.28
H 2.24 0.56 1.14
C 1.90 -1.59 1.49
H 1.67 -1.40 2.52
H 2.99 -0.51 -0.13
O -0.15 0.25 2.17
O -0.87 1.80 0.13
H -1.13 -1.14 1.03
C -1.47 0.97 -2.29
H -0.35 1.18 2.03
C -0.34 -0.40 0.94
C 2.25 -0.39 0.64
C -2.87 1.34 -2.12
H -0.85 1.87 -2.27
C -0.78 0.62 -0.09
N -3.99 1.62 -2.00
H 0.80 -1.68 -0.43
H -1.34 0.45 -3.23
H 2.40 -2.53 1.28